Reaction enthalpies from bond strengths (calculated, gas phase, 298.15 K, bond dissociation enthalpies in kJ/mol, from a machine-learned potential, ±2 kJ/mol)

NC(=O)c1nc(Br)cs1 + Br -> BrBr + NC(=O)c1nccs1; broken Br-C in NC(=O)c1nc(Br)cs1 343.6, Br-H in Br 364.7; formed Br-Br in BrBr 192.5, C-H in NC(=O)c1nccs1 480.6; ΔH 708.3 - 673.1 = 35.2 kJ/mol

NC(=O)c1nc(C(F)(F)F)cs1 + OO -> OC(F)(F)F + NC(=O)c1nc(O)cs1; broken C-C in NC(=O)c1nc(C(F)(F)F)cs1 464.0, O-O in OO 209.5; formed C-O in OC(F)(F)F 479.6, C-O in NC(=O)c1nc(O)cs1 482.3; ΔH 673.5 - 961.9 = -288.4 kJ/mol